Enthalpies of homolysis (computed, isolated molecules, 298.15 K, some bonds left out, machine-learned potential, ±2 kJ/mol)

**CC(=O)NC1CCSCC2CCSCC21**

bond: radicals formed; enthalpy of homolysis (kJ/mol)
- C-C: [CH3] + O=[C]NC1CCSCC2CCSCC21; 377
- C-H: CC(=O)NC1C[CH]SCC2CCSCC21 + [H]; 379
- C-H: CC(=O)N[C]1CCSCC2CCSCC12 + [H]; 388
- C-N: CC([NH])=O + [CH]1CCSCC2CCSCC12; 392
- C-H: CC(=O)NC1CCSCC2C[CH]SCC21 + [H]; 396
- C-H: CC(=O)NC1CCS[CH]C2CCSCC21 + [H]; 401
- C-H: CC(=O)NC1CCSC[C]2CCSCC21 + [H]; 402
- C-H: CC(=O)NC1CCSCC2CCS[CH]C21 + [H]; 402
- C-H: CC(=O)NC1CCSCC2CCSC[C]21 + [H]; 403
- C-H: CC(=O)NC1[CH]CSCC2CCSCC21 + [H]; 409
- C-H: [CH2]C(=O)NC1CCSCC2CCSCC21 + [H]; 413
- C-N: C[C]=O + [NH]C1CCSCC2CCSCC12; 415
- C-H: CC(=O)NC1CCSCC2[CH]CSCC21 + [H]; 417
- N-H: CC(=O)[N]C1CCSCC2CCSCC21 + [H]; 452

**CN(C)C12ONCC1CCC2Cc1cnnc2ccccc12**

- C-C: CN(C)C12[CH]CCC1CNO2 + [CH2]c1cnnc2ccccc12; 317
- C-N: [CH3] + C[N]C12ONCC1CCC2Cc1cnnc2ccccc12; 322
- N-H: CN(C)C12O[N]CC1CCC2Cc1cnnc2ccccc12 + [H]; 326
- C-N: C[N]C + c1ccc2c(CC3CCC4CNO[C]43)cnnc2c1; 335
- C-H: CN(C)C12ONCC1CCC2[CH]c1cnnc2ccccc12 + [H]; 368
- C-H: [CH2]N(C)C12ONCC1CCC2Cc1cnnc2ccccc12 + [H]; 393
- C-H: CN(C)C12ON[CH]C1CCC2Cc1cnnc2ccccc12 + [H]; 394
- C-H: CN(C)C12ONCC1CC[C]2Cc1cnnc2ccccc12 + [H]; 397
- C-H: CN(C)C12ONCC1[CH]CC2Cc1cnnc2ccccc12 + [H]; 406
- C-H: CN(C)C12ONCC1C[CH]C2Cc1cnnc2ccccc12 + [H]; 412
- C-H: CN(C)C12ONC[C]1CCC2Cc1cnnc2ccccc12 + [H]; 413
- C-C: [CH2]C1CCC2CNOC12N(C)C + [c]1cnnc2ccccc12; 428
- C-H: CN(C)C12ONCC1CCC2Cc1[c]nnc2ccccc12 + [H]; 460
- C-H: CN(C)C12ONCC1CCC2Cc1cnnc2ccc[c]c12 + [H]; 468
- C-H: CN(C)C12ONCC1CCC2Cc1cnnc2cc[c]cc12 + [H]; 472
- C-H: CN(C)C12ONCC1CCC2Cc1cnnc2c[c]ccc12 + [H]; 473
- C-H: CN(C)C12ONCC1CCC2Cc1cnnc2[c]cccc12 + [H]; 483

**CCOC(=O)CS(C)(=O)=O**

- C-S: [CH2]C(=O)OCC + C[S](=O)=O; 277
- C-S: CCOC(=O)C[S](=O)=O + [CH3]; 310
- C-C: [CH3] + [CH2]OC(=O)CS(C)(=O)=O; 383
- C-O: [CH2]C + CS(=O)(=O)CC([O])=O; 389
- C-C: CCO[C]=O + [CH2]S(C)(=O)=O; 393
- C-H: C[CH]OC(=O)CS(C)(=O)=O + [H]; 412
- C-H: CCOC(=O)[CH]S(C)(=O)=O + [H]; 419
- C-O: CC[O] + CS(=O)(=O)C[C]=O; 429
- C-H: [CH2]COC(=O)CS(C)(=O)=O + [H]; 432
- C-H: [CH2]S(=O)(=O)CC(=O)OCC + [H]; 438

**CC(=O)Oc1ccc2cc[nH]c2c1**

- C-O: C[C]=O + [O]c1ccc2cc[nH]c2c1; 299
- N-H: CC(=O)Oc1ccc2c(c1)[N]C=C2 + [H]; 385
- C-C: [CH3] + O=[C]Oc1ccc2cc[nH]c2c1; 390
- C-H: [CH2]C(=O)Oc1ccc2cc[nH]c2c1 + [H]; 412
- C-O: CC([O])=O + [c]1ccc2cc[nH]c2c1; 418
- C-H: CC(=O)Oc1c[c]c2cc[nH]c2c1 + [H]; 474
- C-H: CC(=O)Oc1[c]c2[nH]ccc2cc1 + [H]; 476
- C-H: CC(=O)Oc1[c]cc2cc[nH]c2c1 + [H]; 481
- C-H: CC(=O)Oc1ccc2c[c][nH]c2c1 + [H]; 499
- C-H: CC(=O)Oc1ccc2[c]c[nH]c2c1 + [H]; 502

**CN(C)CNC(=O)OCCl**

- C-N: C[N]C + [CH2]NC(=O)OCCl; 326
- C-N: [CH3] + C[N]CNC(=O)OCCl; 335
- C-Cl: [CH2]OC(=O)NCN(C)C + [Cl]; 346
- C-O: CN(C)CNC([O])=O + [CH2]Cl; 362
- C-N: [CH2]N(C)C + [NH]C(=O)OCCl; 386
- C-H: CN(C)[CH]NC(=O)OCCl + [H]; 399
- C-H: [CH2]N(C)CNC(=O)OCCl + [H]; 399
- C-O: CN(C)CN[C]=O + [O]CCl; 402
- C-H: CN(C)CNC(=O)O[CH]Cl + [H]; 412
- C-N: CN(C)C[NH] + O=[C]OCCl; 435
- N-H: CN(C)C[N]C(=O)OCCl + [H]; 454

**C1=CC(c2cccs2)CCC1**

- C-H: C1=C[C](c2cccs2)CCC1 + [H]; 310
- C-H: [CH]1C=CC(c2cccs2)CC1 + [H]; 351
- C-C: [CH]1C=CCCC1 + [c]1cccs1; 386
- C-H: [CH]1CC=CC(c2cccs2)C1 + [H]; 413
- C-H: [CH]1CCC=CC1c1cccs1 + [H]; 416
- C-H: [C]1=CC(c2cccs2)CCC1 + [H]; 457
- C-H: [C]1=CCCCC1c1cccs1 + [H]; 460
- C-H: [c]1csc(C2C=CCCC2)c1 + [H]; 482
- C-H: [c]1ccsc1C1C=CCCC1 + [H]; 483
- C-H: [c]1ccc(C2C=CCCC2)s1 + [H]; 491

**O=C(S)CCC(=O)Oc1ccccc1**

- C-S: O=[C]CCC(=O)Oc1ccccc1 + [SH]; 314
- C-O: O=[C]CCC(=O)S + [O]c1ccccc1; 325
- C-C: O=[C]S + [CH2]CC(=O)Oc1ccccc1; 345
- C-C: [CH2]C(=O)S + [CH2]C(=O)Oc1ccccc1; 346
- S-H: O=C([S])CCC(=O)Oc1ccccc1 + [H]; 372
- C-H: O=C(S)[CH]CC(=O)Oc1ccccc1 + [H]; 395
- C-H: O=C(S)C[CH]C(=O)Oc1ccccc1 + [H]; 402
- C-O: [O]C(=O)CCC(=O)S + [c]1ccccc1; 426
- C-H: O=C(S)CCC(=O)Oc1c[c]ccc1 + [H]; 472
- C-H: O=C(S)CCC(=O)Oc1cc[c]cc1 + [H]; 474
- C-H: O=C(S)CCC(=O)Oc1[c]cccc1 + [H]; 478

**C#CC1CCCC(C2CC2)N1**

- C-H: C#C[C]1CCCC(C2CC2)N1 + [H]; 337
- C-H: C#CC1CCC[C](C2CC2)N1 + [H]; 382
- C-C: C#CC1CCC[CH]N1 + [CH]1CC1; 391
- N-H: C#CC1CCCC(C2CC2)[N]1 + [H]; 405
- C-H: C#CC1C[CH]CC(C2CC2)N1 + [H]; 414
- C-H: C#CC1CC[CH]C(C2CC2)N1 + [H]; 422
- C-H: C#CC1[CH]CCC(C2CC2)N1 + [H]; 425
- C-H: C#CC1CCCC([C]2CC2)N1 + [H]; 448
- C-H: C#CC1CCCC(C2[CH]C2)N1 + [H]; 454
- C-C: [C]#C + [CH]1CCCC(C2CC2)N1; 488
- C-H: [C]#CC1CCCC(C2CC2)N1 + [H]; 549